**Bond dissociation enthalpies, computed (isolated molecules, 298.15 K, ±2 kJ/mol)**

COc1ccc(-c2ccc([SiH3])cc2)cc1

| bond | radicals formed | bond dissociation enthalpy (kJ/mol) |
| --- | --- | --- |
| C-C | COc1cc[c]cc1 + [SiH3]c1cc[c]cc1 | 498 |
| C-H | COc1[c]cc(-c2ccc([SiH3])cc2)cc1 + hydrogen atom ([H]) | 471 |
| C-H | COc1c[c]c(-c2ccc([SiH3])cc2)cc1 + hydrogen atom ([H]) | 470 |
| C-H | COc1ccc(-c2[c]cc([SiH3])cc2)cc1 + hydrogen atom ([H]) | 469 |
| C-H | COc1ccc(-c2c[c]c([SiH3])cc2)cc1 + hydrogen atom ([H]) | 465 |
| C-O | methoxy radical (C[O]) + [SiH3]c1ccc(-c2cc[c]cc2)cc1 | 427 |
| C-Si | COc1ccc(-c2cc[c]cc2)cc1 + [SiH3] | 411 |
| C-H | [CH2]Oc1ccc(-c2ccc([SiH3])cc2)cc1 + hydrogen atom ([H]) | 408 |
| Si-H | COc1ccc(-c2ccc([SiH2])cc2)cc1 + hydrogen atom ([H]) | 377 |
| C-O | methyl radical ([CH3]) + [O]c1ccc(-c2ccc([SiH3])cc2)cc1 | 265 |

2-(4-methoxyphenyl)furan (COc1ccc(-c2ccco2)cc1)

| bond | radicals formed | bond dissociation enthalpy (kJ/mol) |
| --- | --- | --- |
| C-C | COc1cc[c]cc1 + [c]1ccco1 | 538 |
| C-H | COc1ccc(-c2cc[c]o2)cc1 + hydrogen atom ([H]) | 502 |
| C-H | COc1ccc(-c2c[c]co2)cc1 + hydrogen atom ([H]) | 502 |
| C-H | COc1ccc(-c2[c]cco2)cc1 + hydrogen atom ([H]) | 500 |
| C-H | COc1c[c]c(-c2ccco2)cc1 + hydrogen atom ([H]) | 471 |
| C-H | COc1[c]cc(-c2ccco2)cc1 + hydrogen atom ([H]) | 471 |
| C-O | methoxy radical (C[O]) + [c]1ccc(-c2ccco2)cc1 | 427 |
| C-H | [CH2]Oc1ccc(-c2ccco2)cc1 + hydrogen atom ([H]) | 408 |
| C-O | methyl radical ([CH3]) + [O]c1ccc(-c2ccco2)cc1 | 254 |

2-(4-methoxyphenyl)thiophene (COc1ccc(-c2cccs2)cc1)

| bond | radicals formed | bond dissociation enthalpy (kJ/mol) |
| --- | --- | --- |
| C-C | COc1cc[c]cc1 + [c]1cccs1 | 520 |
| C-H | COc1ccc(-c2cc[c]s2)cc1 + hydrogen atom ([H]) | 492 |
| C-H | COc1ccc(-c2c[c]cs2)cc1 + hydrogen atom ([H]) | 482 |
| C-H | COc1ccc(-c2[c]ccs2)cc1 + hydrogen atom ([H]) | 481 |
| C-H | COc1[c]cc(-c2cccs2)cc1 + hydrogen atom ([H]) | 471 |
| C-H | COc1c[c]c(-c2cccs2)cc1 + hydrogen atom ([H]) | 471 |
| C-O | methoxy radical (C[O]) + [c]1ccc(-c2cccs2)cc1 | 427 |
| C-H | [CH2]Oc1ccc(-c2cccs2)cc1 + hydrogen atom ([H]) | 408 |
| C-O | methyl radical ([CH3]) + [O]c1ccc(-c2cccs2)cc1 | 256 |

COc1ccc(B(O)O)cc1

| bond | radicals formed | bond dissociation enthalpy (kJ/mol) |
| --- | --- | --- |
| B-O | COc1ccc([B]O)cc1 + hydroxyl radical ([OH]) | 619 |
| C-B | COc1cc[c]cc1 + O[B]O | 499 |
| O-H | COc1ccc(B([O])O)cc1 + hydrogen atom ([H]) | 481 |
| C-H | COc1[c]cc(B(O)O)cc1 + hydrogen atom ([H]) | 470 |
| C-H | COc1c[c]c(B(O)O)cc1 + hydrogen atom ([H]) | 461 |
| C-O | methoxy radical (C[O]) + OB(O)c1cc[c]cc1 | 428 |
| C-H | [CH2]Oc1ccc(B(O)O)cc1 + hydrogen atom ([H]) | 409 |
| C-O | methyl radical ([CH3]) + [O]c1ccc(B(O)O)cc1 | 276 |